Bonds broken and formed, computed (isolated molecules, 298.15 K, bond dissociation enthalpies in kJ/mol, machine-learned potential, ±2 kJ/mol)

O=CCN=CCCc1ccccc1 + hydrogen bromide (Br) -> BrCCc1ccccc1 + C=NCC=O: ΔH 39 kJ/mol
  broken: C-C in O=CCN=CCCc1ccccc1 384, Br-H in hydrogen bromide (Br) 365
  formed: C-Br in BrCCc1ccccc1 301, C-H in C=NCC=O 409